A molecule relaxed and distorted: computed positions (Å); atoms in the order of the SMILES, hydrogens last

# C#C[C@H]1N[C@@H]1c1ccco1

Relaxed:
17
positions
C -0.137 2.250 -3.360
C -0.017 1.352 -2.565
C 0.153 0.283 -1.616
N 1.491 0.037 -1.047
C 0.458 0.618 -0.191
C -0.005 -0.252 0.896
C 0.365 -1.491 1.307
C -0.494 -1.814 2.406
C -1.312 -0.748 2.572
O -1.030 0.219 1.657
H -0.248 3.039 -4.062
H -0.410 -0.619 -1.806
H 2.118 0.768 -1.361
H 0.513 1.675 0.038
H 1.155 -2.080 0.876
H -0.496 -2.715 2.994
H -2.103 -0.524 3.262

6.679 eV higher:
17
positions
C -0.004 2.452 -3.484
C -0.193 1.267 -2.601
C 0.089 0.326 -1.579
N 1.502 0.120 -1.105
C 0.317 0.638 -0.209
C -0.071 -0.311 0.875
C 0.410 -1.401 1.418
C -0.431 -1.792 2.630
C -1.246 -0.818 2.655
O -0.892 0.104 1.644
H -0.256 3.116 -4.055
H -0.341 -0.591 -1.818
H 2.166 0.942 -1.310
H 0.547 1.644 0.056
H 1.234 -2.047 1.059
H -0.477 -2.612 2.868
H -2.123 -0.584 3.264